# Deprotonation enthalpies of C=C(C)C=CC(C=O)CC(=O)O, computed (gas phase, 298.15 K, machine-learned potential, ±2 kJ/mol)

| ion formed | atom | deprotonation enthalpy (kJ/mol) |
| --- | --- | --- |
| C=C(C)C=C[C-](C=O)CC(=O)O | C | 1385.5 |
| C=C(C)C=CC(C=O)CC(=O)[O-] | O | 1404.7 |
| C=C(C)C=CC(C=O)[CH-]C(=O)O | C | 1489.6 |